**Bonds broken and formed, calculated (isolated molecules, 298.15 K, bond dissociation enthalpies in kJ/mol, ±1.9 kJ/mol)**

C#CC(C)N=O + N (ammonia) → CC(N)N=O + C#C (acetylene): ΔH 23.1 kJ/mol
  broken: C-C in C#CC(C)N=O 382.5, N-H in N (ammonia) 448.6
  formed: C-N in CC(N)N=O 250.8, C-H in C#C (acetylene) 557.2

C#CCC(C)N=O + Br (hydrogen bromide) → CC(Br)N=O + C#CC (propyne): ΔH 22.6 kJ/mol
  broken: C-C in C#CCC(C)N=O 200.1, Br-H in Br (hydrogen bromide) 364.7
  formed: C-Br in CC(Br)N=O 159.3, C-H in C#CC (propyne) 382.9

C#CCCN=O + CCl (chloromethane) → C#CCC(C)N=O + Cl (hydrogen chloride): ΔH -42.5 kJ/mol
  broken: C-H in C#CCCN=O 294.0, C-Cl in CCl (chloromethane) 349.7
  formed: C-C in C#CCC(C)N=O 255.1, H-Cl in Cl (hydrogen chloride) 431.1